## Bond dissociation enthalpy by substituent (computed, isolated molecules, 298.15 K, from a machine-learned potential, ±0.02 eV)

| substituent | molecule | product | bond dissociation enthalpy (eV) |
| --- | --- | --- | --- |
| H | CC(=O)Oc1ccccn1 (2-acetoxypyridine) | CC(=O)Oc1ccc[c]n1 + [H] | 4.695 |
| carboxy | CC(=O)Oc1ncccc1C(=O)O | CC(=O)Oc1n[c]ccc1C(=O)O + [H] | 4.695 |
| isopropyl | CC(=O)Oc1ncccc1C(C)C | CC(=O)Oc1n[c]ccc1C(C)C + [H] | 4.701 |
| acetyl | CC(=O)Oc1ncccc1C(C)=O | CC(=O)Oc1n[c]ccc1C(C)=O + [H] | 4.703 |
| phenyl | CC(=O)Oc1ncccc1-c1ccccc1 | CC(=O)Oc1n[c]ccc1-c1ccccc1 + [H] | 4.708 |
| vinyl | C=Cc1cccnc1OC(C)=O | C=Cc1cc[c]nc1OC(C)=O + [H] | 4.709 |
| ethyl | CCc1cccnc1OC(C)=O | CCc1cc[c]nc1OC(C)=O + [H] | 4.710 |
| methyl | CC(=O)Oc1ncccc1C | CC(=O)Oc1n[c]ccc1C + [H] | 4.713 |
| mercapto | CC(=O)Oc1ncccc1S | CC(=O)Oc1n[c]ccc1S + [H] | 4.713 |
| trifluoromethyl | CC(=O)Oc1ncccc1C(F)(F)F | CC(=O)Oc1n[c]ccc1C(F)(F)F + [H] | 4.717 |
| bromo | CC(=O)Oc1ncccc1Br | CC(=O)Oc1n[c]ccc1Br + [H] | 4.726 |
| acetamido | CC(=O)Nc1cccnc1OC(C)=O | CC(=O)Nc1cc[c]nc1OC(C)=O + [H] | 4.747 |